Computed positions (Å), relaxed molecules. Atoms in the order of the SMILES, hydrogens last

| atom | x (Å) | y (Å) | z (Å) |
| --- | --- | --- | --- |
| F1 | -2.428 | 3.912 | -1.597 |
| C2 | -2.223 | 2.601 | -1.187 |
| C3 | -1.056 | 2.002 | -1.943 |
| C4 | -0.834 | 0.578 | -1.507 |
| C5 | -1.492 | -0.471 | -2.147 |
| C6 | -1.322 | -1.776 | -1.707 |
| C7 | -0.492 | -2.045 | -0.624 |
| C8 | 0.179 | -1.014 | 0.033 |
| C9 | 1.077 | -1.305 | 1.195 |
| C10 | 2.525 | -0.751 | 1.217 |
| C11 | 2.385 | -0.574 | 2.744 |
| C12 | 0.854 | -0.583 | 2.549 |
| C13 | -0.008 | 0.293 | -0.422 |
| H14 | -2.031 | 2.615 | -0.114 |
| H15 | -3.141 | 2.045 | -1.377 |
| H16 | -0.167 | 2.604 | -1.752 |
| H17 | -1.267 | 2.047 | -3.011 |
| H18 | -2.132 | -0.263 | -2.995 |
| H19 | -1.833 | -2.587 | -2.208 |
| H20 | -0.359 | -3.064 | -0.284 |
| H21 | 1.106 | -2.382 | 1.366 |
| H22 | 3.315 | -1.393 | 0.835 |
| H23 | 2.573 | 0.214 | 0.713 |
| H24 | 2.719 | -1.464 | 3.275 |
| H25 | 2.836 | 0.304 | 3.201 |
| H26 | 0.472 | 0.425 | 2.386 |
| H27 | 0.235 | -1.084 | 3.290 |
| H28 | 0.507 | 1.111 | 0.070 |

SMILES: FCCc1cccc(C2CCC2)c1


| atom | x (Å) | y (Å) | z (Å) |
| --- | --- | --- | --- |
| N1 | -3.392 | 1.411 | 2.665 |
| N2 | -2.331 | 1.216 | 2.317 |
| N3 | -1.131 | 1.107 | 2.036 |
| C4 | -0.832 | 0.158 | 1.031 |
| C5 | 0.430 | -0.071 | 0.664 |
| C6 | 0.803 | -1.039 | -0.411 |
| C7 | 1.308 | -0.322 | -1.658 |
| O8 | 0.307 | 0.484 | -2.249 |
| H9 | -1.665 | -0.378 | 0.587 |
| H10 | 1.220 | 0.495 | 1.146 |
| H11 | 1.587 | -1.710 | -0.053 |
| H12 | -0.060 | -1.650 | -0.682 |
| H13 | 2.192 | 0.275 | -1.410 |
| H14 | 1.596 | -1.048 | -2.416 |
| H15 | -0.031 | 1.071 | -1.569 |

SMILES: [N-]=[N+]=N/C=C/CCO